## Vibrations of CC(=O)OB(O)[C@@H]1CC[C@H](OC(=O)c2ccccc2)C1, C14H17BO5 (calculated, isolated molecules, harmonic)

Vibrational wavenumbers, cm⁻¹: 7, 39, 41, 59, 62, 81, 101, 106, 133, 137, 174, 192, 208, 254, 269, 306, 351, 382, 404, 411, 420, 457, 477, 496, 587, 600, 624, 646, 679, 687, 700, 722, 751, 777, 822, 827, 840, 857, 871, 883, 892, 932, 955, 960, 971, 991, 1003, 1016, 1018, 1022, 1042, 1047, 1057, 1072, 1075, 1093, 1096, 1141, 1151, 1175, 1193, 1208, 1237, 1262, 1277, 1280, 1309, 1315, 1333, 1335, 1342, 1348, 1351, 1361, 1395, 1412, 1450, 1472, 1482, 1483, 1485, 1496, 1508, 1529, 1632, 1651, 1771, 1775, 3044, 3054, 3058, 3061, 3070, 3112, 3118, 3120, 3129, 3136, 3181, 3184, 3195, 3204, 3212, 3218, 3672
Zero-point energy: 188.1 kcal/mol
Entropy at 298.15 K (vibrations below 60 cm^-1 counted as 60): 586.8 J/(mol K)
Rotational constants (GHz): 0.456, 0.293, 0.214